## Geometry, calculated (gas phase, Å, at the energy minimum)

36
C13H20N2O
C 2.30 -0.50 0.80
H -1.05 -0.31 -0.59
C 2.54 -2.17 -1.73
C -4.53 -0.46 1.52
N -5.36 0.54 1.77
C -0.62 0.31 0.20
O -1.54 1.36 0.52
H 0.62 2.37 1.44
H 1.56 -0.14 -3.34
H -0.46 -0.31 1.09
H -0.08 -0.12 -2.70
H 3.36 -0.75 0.75
H 0.55 -1.58 -3.47
H 3.36 -1.63 -2.20
H 1.78 -1.39 1.14
H 1.38 0.39 2.57
C 2.03 0.69 1.75
C -2.76 0.98 0.92
H 0.57 -1.81 -0.98
H -3.38 3.04 1.07
H -2.59 -1.18 0.92
C 1.33 1.76 0.88
N -4.92 1.79 1.59
C 1.35 -1.24 -1.49
H 2.91 -2.60 -0.80
C -3.68 2.00 1.19
C -3.21 -0.32 1.09
C 0.81 -0.74 -2.82
C 0.67 0.96 -0.25
H -4.95 -1.45 1.68
H 0.45 1.60 -1.11
H 2.07 2.43 0.45
H 2.94 1.08 2.19
H 2.55 0.48 -1.10
C 1.76 -0.08 -0.58
H 2.25 -2.99 -2.39

Structure: CC(C)[C@@H]1CCC[C@@H]1COc1ccnnc1

36
C13H20N2O
N -2.79 -4.73 -0.53
H -3.81 -4.14 1.12
H 0.01 1.21 2.63
H 1.21 -0.13 0.05
C 0.52 1.28 -2.31
H 3.65 1.75 2.17
H 1.21 -0.09 2.60
H 1.50 2.63 1.24
C -3.09 -3.82 0.38
C -2.57 -2.52 0.43
N -1.91 -4.40 -1.49
H 3.68 1.77 0.41
C -1.37 -3.20 -1.51
H 3.41 0.25 1.28
O -1.03 -1.02 -0.71
H 2.57 0.99 -1.57
C -0.72 1.70 -1.54
C 1.08 1.00 2.55
C 3.20 1.33 1.28
H -2.86 -1.84 1.21
C 1.69 1.55 1.27
C -1.31 -0.01 0.25
H -1.64 1.29 -1.96
H 0.67 1.85 -3.23
H -0.77 1.99 0.61
H 1.56 1.43 3.43
H -1.06 -0.38 1.25
C -1.66 -2.20 -0.56
H 1.85 2.55 -1.19
C -0.48 1.21 -0.10
C 1.05 0.95 0.02
H -2.38 0.23 0.22
H -0.67 -2.99 -2.30
H 0.46 0.22 -2.58
C 1.64 1.48 -1.29
H -0.81 2.79 -1.55

Structure: CC(C)[C@@H]1CCC[C@H]1COc1ccnnc1

43
C15H27N
H -1.97 -2.37 -4.53
H -1.59 -1.02 1.31
C 0.39 2.32 0.83
C -2.37 -1.06 -1.36
H 0.38 -2.58 -3.72
C 1.16 1.45 1.82
H -1.58 3.18 0.57
H -0.34 0.07 2.65
N 0.36 -0.61 0.77
H -1.49 -2.79 -0.47
H 1.60 -1.74 2.79
C -2.81 -1.75 -2.64
C 1.08 3.67 0.65
H -0.72 -3.59 -2.79
C 0.58 0.04 2.05
H -1.09 2.99 2.26
H -1.60 1.58 1.32
H 0.33 -0.84 -1.95
H 2.70 1.12 0.33
C 1.72 -0.66 2.78
H -3.19 -1.01 -0.64
H -1.36 -0.84 -3.94
C 2.62 1.17 1.42
C -0.45 -2.55 -3.01
H 3.28 1.97 1.76
H -3.65 -1.22 -3.08
H 0.39 1.80 -0.13
H 1.15 1.95 2.79
H 0.83 -2.37 -1.27
C -1.16 -1.77 -0.73
H -3.16 -2.76 -2.40
C -0.01 -1.85 -1.72
C -1.65 -1.85 -3.63
C -1.05 2.53 1.27
H -2.08 -0.02 -1.58
H 2.10 3.56 0.28
C 2.99 -0.20 2.04
H 3.84 -0.13 2.71
C -0.79 -1.09 0.55
H 1.12 4.21 1.60
H 3.24 -0.91 1.26
H 0.53 4.29 -0.06
H 1.74 -0.32 3.82

Structure: CC(C)[C@@H]1CCC[C@@H]1/N=C/C1CCCCC1